Conformers, calculated (gas phase, atoms numbered as in the SMILES, hydrogens last, from a machine-learned potential, ±0.4 kJ/mol)

FC(F)/C=C/C=C/Cl

conformer: shape | energy above the lowest (kJ/mol)
1: F1-C2-C4-C5 121°; C4-C5-C6-C7 -180° | 0.0
2: F1-C2-C4-C5 121°; C4-C5-C6-C7 -36° | 11.9

FC(F)/C=C\C=C/Cl

1: F1-C2-C4-C5 -122°; C4-C5-C6-C7 -179° | 0.0
2: F1-C2-C4-C5 -151°; C4-C5-C6-C7 -54° | 18.1
3: F1-C2-C4-C5 116°; C4-C5-C6-C7 -65° | 27.9

COC(=O)CC(=O)OCc1ccc(OC)cc1

1: C1-O2-C3-O4 4°; O2-C3-C5-C6 42°; C3-C5-C6-O7 -119°; C5-C6-O8-C9 -168°; C6-O8-C9-C10 81° | 0.0
2: C1-O2-C3-O4 -4°; O2-C3-C5-C6 -42°; C3-C5-C6-O7 115°; C5-C6-O8-C9 165°; C6-O8-C9-C10 -84° | 0.5
3: C1-O2-C3-O4 3°; O2-C3-C5-C6 76°; C3-C5-C6-O7 15°; C5-C6-O8-C9 -174°; C6-O8-C9-C10 84° | 3.1
4: C1-O2-C3-O4 0°; O2-C3-C5-C6 176°; C3-C5-C6-O7 100°; C5-C6-O8-C9 178°; C6-O8-C9-C10 86° | 3.8
5: C1-O2-C3-O4 -4°; O2-C3-C5-C6 -83°; C3-C5-C6-O7 0°; C5-C6-O8-C9 177°; C6-O8-C9-C10 -85° | 3.9

C=C/C=C/c1cccc(CC=C)c1

1: C1-C2-C3-C4 180°; C3-C4-C5-C6 176°; C8-C9-C10-C11 84°; C9-C10-C11-C12 1° | 0.0
2: C1-C2-C3-C4 -180°; C3-C4-C5-C6 3°; C8-C9-C10-C11 -90°; C9-C10-C11-C12 0° | 0.0
3: C1-C2-C3-C4 -179°; C3-C4-C5-C6 179°; C8-C9-C10-C11 119°; C9-C10-C11-C12 118° | 0.3
4: C1-C2-C3-C4 -179°; C3-C4-C5-C6 6°; C8-C9-C10-C11 105°; C9-C10-C11-C12 119° | 0.7

C=C/C=C\c1cccc(CC=C)c1

1: C1-C2-C3-C4 175°; C3-C4-C5-C6 143°; C8-C9-C10-C11 -111°; C9-C10-C11-C12 -117° | 0.0
2: C1-C2-C3-C4 175°; C3-C4-C5-C6 141°; C8-C9-C10-C11 87°; C9-C10-C11-C12 0° | 0.7
3: C1-C2-C3-C4 -175°; C3-C4-C5-C6 41°; C8-C9-C10-C11 90°; C9-C10-C11-C12 0° | 0.8
4: C1-C2-C3-C4 176°; C3-C4-C5-C6 -42°; C8-C9-C10-C11 -125°; C9-C10-C11-C12 -118° | 1.2
5: C1-C2-C3-C4 -175°; C3-C4-C5-C6 -141°; C8-C9-C10-C11 73°; C9-C10-C11-C12 -119° | 1.3

NC[C@@]1(F)C[C@@H]1NCCNCNc1ccccc1

1: H19-N1-C2-C3 -57°; N1-C2-C3-F4 -64°; C5-C6-N7-C8 -167°; C6-N7-C8-C9 61°; N7-C8-C9-N10 64° | 0.0
2: H19-N1-C2-C3 -179°; N1-C2-C3-F4 64°; C5-C6-N7-C8 -150°; C6-N7-C8-C9 -172°; N7-C8-C9-N10 63° | 0.8
3: H19-N1-C2-C3 -58°; N1-C2-C3-F4 -64°; C5-C6-N7-C8 -150°; C6-N7-C8-C9 -172°; N7-C8-C9-N10 63° | 1.4
4: H19-N1-C2-C3 -58°; N1-C2-C3-F4 61°; C5-C6-N7-C8 -139°; C6-N7-C8-C9 124°; N7-C8-C9-N10 47° | 1.6
5: H19-N1-C2-C3 -78°; N1-C2-C3-F4 174°; C5-C6-N7-C8 -143°; C6-N7-C8-C9 -67°; N7-C8-C9-N10 87° | 2.3